**Calculated deprotonation enthalpies (isolated molecules, 298.15 K, ±2 kJ/mol)**

CCC1CC(N(C)C)CCC1S(C)(=O)=O:

| ion formed | atom | deprotonation enthalpy (kJ/mol) |
| --- | --- | --- |
| [CH2-]S(=O)(=O)C1CCC(N(C)C)CC1CC | C | 1528 |
| CCC1CC(N(C)C)CC[C-]1S(C)(=O)=O | C | 1537 |

CCC1CC(N)CCC1NC(C)=O:

| ion formed | atom | deprotonation enthalpy (kJ/mol) |
| --- | --- | --- |
| CCC1CC(N)CCC1[N-]C(C)=O | N | 1490 |
| [CH2-]C(=O)NC1CCC(N)CC1CC | C | 1566 |
| CCC1CC([NH-])CCC1NC(C)=O | N | 1625 |

CCC1CC(OC(C)=O)CCC1C1CC1:

| ion formed | atom | deprotonation enthalpy (kJ/mol) |
| --- | --- | --- |
| [CH2-]C(=O)OC1CCC(C2CC2)C(CC)C1 | C | 1552 |

CCC1CCC(Br)CC1C=O:

| ion formed | atom | deprotonation enthalpy (kJ/mol) |
| --- | --- | --- |
| CCC1CCC(Br)C[C-]1C=O | C | 1477 |